**Geometry, computed (gas phase, Å, at the energy minimum)**

O=C1NC(=O)[C@H](CF)[C@@H]1[C@@H]1CO1, C7H8FNO3

20
O=C1NC(=O)[C@H](CF)[C@@H]1[C@@H]1CO1
C 1.370 -1.000 -0.182
C -0.414 1.945 -0.131
O 1.637 1.699 -2.353
O -2.153 -0.545 1.144
C 1.259 0.856 -1.582
H -1.378 1.866 0.368
H -0.604 -1.381 -0.816
C -0.724 -0.617 1.147
H -1.642 -2.604 0.956
O 1.876 -1.887 0.454
F 0.569 2.051 0.848
H -1.617 -1.932 2.666
C -1.522 -1.747 1.605
C -0.135 0.723 -0.980
H -0.248 0.013 1.889
N 2.037 -0.155 -1.051
H 3.025 -0.229 -1.230
C -0.103 -0.615 -0.220
H -0.371 2.845 -0.741
H -0.864 0.715 -1.790

Rotational constants (GHz): 1.394, 0.826, 0.622

Nc1ccc([C@H](O)/C=C/C(=O)C2CC2)cc1, C13H15NO2

31
Nc1ccc([C@H](O)/C=C/C(=O)C2CC2)cc1
C 0.382 -1.178 1.220
C 2.023 -0.554 -3.495
C -0.533 -0.209 1.929
H -0.795 -1.355 -0.632
H 0.115 -2.190 1.551
H 2.495 0.839 -5.157
H 2.979 -0.380 -3.025
C -0.556 1.141 1.573
C 1.737 0.162 -4.798
H 1.179 -1.958 -4.966
H 1.803 -0.710 2.451
C -2.162 0.264 3.657
N -2.958 2.526 4.009
H -2.785 -0.082 4.473
C 1.155 -0.817 -1.138
H -3.758 2.125 4.469
O -0.251 -0.985 -3.040
C -2.184 1.611 3.297
C -1.365 2.040 2.247
H 2.973 -1.635 -5.186
H 2.158 -0.595 -0.801
C 0.198 -1.126 -0.261
H -1.371 3.084 1.960
C -1.345 -0.630 2.977
C 0.869 -0.799 -2.595
H 0.711 0.467 -4.936
O 1.751 -0.924 1.517
C 2.018 -1.296 -4.816
H 0.064 1.485 0.756
H -1.342 -1.674 3.267
H -3.207 3.352 3.492

Rotational constants (GHz): 1.303, 0.197, 0.184